**Effects of one substituent (computed, gas phase, 298.15 K, from a machine-learned potential, ±2 kJ/mol)**

Bond dissociation enthalpy:

substituent	molecule	product	bond dissociation enthalpy (kJ/mol)
amino	CC(=O)Oc1cc2cccc(N)c2[nH]1	CC(=O)OC1=Cc2cccc(N)c2[N]1 + [H]	352
hydroxy	CC(=O)Oc1cc2cccc(O)c2[nH]1	CC(=O)OC1=Cc2cccc(O)c2[N]1 + [H]	356
isopropyl	CC(=O)Oc1cc2cccc(C(C)C)c2[nH]1	CC(=O)OC1=Cc2cccc(C(C)C)c2[N]1 + [H]	368
vinyl	C=Cc1cccc2cc(OC(C)=O)[nH]c12	C=Cc1cccc2c1[N]C(OC(C)=O)=C2 + [H]	369
ethyl	CCc1cccc2cc(OC(C)=O)[nH]c12	CCc1cccc2c1[N]C(OC(C)=O)=C2 + [H]	370
methyl	CC(=O)Oc1cc2cccc(C)c2[nH]1	CC(=O)OC1=Cc2cccc(C)c2[N]1 + [H]	371
carbamoyl	CC(=O)Oc1cc2cccc(C(N)=O)c2[nH]1	CC(=O)OC1=Cc2cccc(C(N)=O)c2[N]1 + [H]	371
methylthio	CSc1cccc2cc(OC(C)=O)[nH]c12	CSc1cccc2c1[N]C(OC(C)=O)=C2 + [H]	373
H	CC(=O)Oc1cc2ccccc2[nH]1	CC(=O)OC1=Cc2ccccc2[N]1 + [H]	373
aminomethyl	CC(=O)Oc1cc2cccc(CN)c2[nH]1	CC(=O)OC1=Cc2cccc(CN)c2[N]1 + [H]	377
fluoro	CC(=O)Oc1cc2cccc(F)c2[nH]1	CC(=O)OC1=Cc2cccc(F)c2[N]1 + [H]	378
chloro	CC(=O)Oc1cc2cccc(Cl)c2[nH]1	CC(=O)OC1=Cc2cccc(Cl)c2[N]1 + [H]	382
ethynyl	C#Cc1cccc2cc(OC(C)=O)[nH]c12	C#Cc1cccc2c1[N]C(OC(C)=O)=C2 + [H]	384
trifluoromethyl	CC(=O)Oc1cc2cccc(C(F)(F)F)c2[nH]1	CC(=O)OC1=Cc2cccc(C(F)(F)F)c2[N]1 + [H]	384
hydroxymethyl	CC(=O)Oc1cc2cccc(CO)c2[nH]1	CC(=O)OC1=Cc2cccc(CO)c2[N]1 + [H]	385
cyano	CC(=O)Oc1cc2cccc(C#N)c2[nH]1	CC(=O)OC1=Cc2cccc(C#N)c2[N]1 + [H]	387
methylsulfonyl	CC(=O)Oc1cc2cccc(S(C)(=O)=O)c2[nH]1	CC(=O)OC1=Cc2cccc(S(C)(=O)=O)c2[N]1 + [H]	393
acetyl	CC(=O)Oc1cc2cccc(C(C)=O)c2[nH]1	CC(=O)OC1=Cc2cccc(C(C)=O)c2[N]1 + [H]	393
formyl	CC(=O)Oc1cc2cccc(C=O)c2[nH]1	CC(=O)OC1=Cc2cccc(C=O)c2[N]1 + [H]	393
carboxy	CC(=O)Oc1cc2cccc(C(=O)O)c2[nH]1	CC(=O)OC1=Cc2cccc(C(=O)O)c2[N]1 + [H]	406

substituent	molecule	product	bond dissociation enthalpy (kJ/mol)
formyl	COC(=O)c1ccc2cccc(C=O)c2c1	COC(=O)c1ccc2[c]ccc(C=O)c2c1 + [H]	474
acetyl	COC(=O)c1ccc2cccc(C(C)=O)c2c1	COC(=O)c1ccc2[c]ccc(C(C)=O)c2c1 + [H]	474
H	COC(=O)c1ccc2ccccc2c1	COC(=O)c1ccc2[c]cccc2c1 + [H]	474
carbamoyl	COC(=O)c1ccc2cccc(C(N)=O)c2c1	COC(=O)c1ccc2[c]ccc(C(N)=O)c2c1 + [H]	474
tert-butyl	COC(=O)c1ccc2cccc(C(C)(C)C)c2c1	COC(=O)c1ccc2[c]ccc(C(C)(C)C)c2c1 + [H]	474
ethyl	CCc1cccc2ccc(C(=O)OC)cc12	CCc1cc[c]c2ccc(C(=O)OC)cc12 + [H]	474
isopropyl	COC(=O)c1ccc2cccc(C(C)C)c2c1	COC(=O)c1ccc2[c]ccc(C(C)C)c2c1 + [H]	474
cyclopropyl	COC(=O)c1ccc2cccc(C3CC3)c2c1	COC(=O)c1ccc2[c]ccc(C3CC3)c2c1 + [H]	474
aminomethyl	COC(=O)c1ccc2cccc(CN)c2c1	COC(=O)c1ccc2[c]ccc(CN)c2c1 + [H]	474
vinyl	C=Cc1cccc2ccc(C(=O)OC)cc12	C=Cc1cc[c]c2ccc(C(=O)OC)cc12 + [H]	475
methyl	COC(=O)c1ccc2cccc(C)c2c1	COC(=O)c1ccc2[c]ccc(C)c2c1 + [H]	475
trifluoromethyl	COC(=O)c1ccc2cccc(C(F)(F)F)c2c1	COC(=O)c1ccc2[c]ccc(C(F)(F)F)c2c1 + [H]	475
nitro	COC(=O)c1ccc2cccc([N+](=O)[O-])c2c1	COC(=O)c1ccc2[c]ccc([N+](=O)[O-])c2c1 + [H]	476
dimethylamino	COC(=O)c1ccc2cccc(N(C)C)c2c1	COC(=O)c1ccc2[c]ccc(N(C)C)c2c1 + [H]	476
acetoxy	COC(=O)c1ccc2cccc(OC(C)=O)c2c1	COC(=O)c1ccc2[c]ccc(OC(C)=O)c2c1 + [H]	476
chloro	COC(=O)c1ccc2cccc(Cl)c2c1	COC(=O)c1ccc2[c]ccc(Cl)c2c1 + [H]	476
acetamido	COC(=O)c1ccc2cccc(NC(C)=O)c2c1	COC(=O)c1ccc2[c]ccc(NC(C)=O)c2c1 + [H]	477
methoxy	COC(=O)c1ccc2cccc(OC)c2c1	COC(=O)c1ccc2[c]ccc(OC)c2c1 + [H]	477
hydroxy	COC(=O)c1ccc2cccc(O)c2c1	COC(=O)c1ccc2[c]ccc(O)c2c1 + [H]	478
amino	COC(=O)c1ccc2cccc(N)c2c1	COC(=O)c1ccc2[c]ccc(N)c2c1 + [H]	478

Hydrogenation of the C=O bond with [H][H]:

substituent	molecule	product	reaction enthalpy (kJ/mol)
chloromethyl	NC(=O)CC(=O)CCl	NC(=O)CC(O)CCl	-88
carbamoyl	NC(=O)CC(=O)C(N)=O	NC(=O)CC(O)C(N)=O	-87
carboxymethyl	NC(=O)CC(=O)CC(=O)O	NC(=O)CC(O)CC(=O)O	-83
fluoromethyl	NC(=O)CC(=O)CF	NC(=O)CC(O)CF	-83
H	NC(=O)CC=O	NC(=O)CCO	-82
2-hydroxyethyl	NC(=O)CC(=O)CCO	NC(=O)CC(O)CCO	-69